Calculated conformers (gas phase, atoms numbered as in the SMILES, hydrogens last, ±0.1 kcal/mol):

C[Si](C)(C)CC[C@H](Cl)c1ccc(Cl)cc1

conformer: shape | energy above the lowest (kcal/mol)
1: C1-Si2-C5-C6 -60°; Si2-C5-C6-C7 -180°; C5-C6-C7-Cl8 -176°; C6-C7-C9-C10 -118° | 0.00
2: C1-Si2-C5-C6 179°; Si2-C5-C6-C7 178°; C5-C6-C7-Cl8 -63°; C6-C7-C9-C10 -115° | 0.51
3: C1-Si2-C5-C6 -60°; Si2-C5-C6-C7 -179°; C5-C6-C7-Cl8 65°; C6-C7-C9-C10 -85° | 0.81
4: C1-Si2-C5-C6 -39°; Si2-C5-C6-C7 -60°; C5-C6-C7-Cl8 -60°; C6-C7-C9-C10 -110° | 1.16
5: C1-Si2-C5-C6 -79°; Si2-C5-C6-C7 70°; C5-C6-C7-Cl8 -177°; C6-C7-C9-C10 -130° | 1.20

C[Si](C)(C)CC[C@H](Cl)c1ccccc1

1: C1-Si2-C5-C6 179°; Si2-C5-C6-C7 -179°; C5-C6-C7-Cl8 -176°; C6-C7-C9-C10 -117° | 0.00
2: C1-Si2-C5-C6 179°; Si2-C5-C6-C7 178°; C5-C6-C7-Cl8 -63°; C6-C7-C9-C10 -115° | 0.50
3: C1-Si2-C5-C6 -62°; Si2-C5-C6-C7 -178°; C5-C6-C7-Cl8 65°; C6-C7-C9-C10 -88° | 0.86
4: C1-Si2-C5-C6 -39°; Si2-C5-C6-C7 -60°; C5-C6-C7-Cl8 -60°; C6-C7-C9-C10 65° | 1.15
5: C1-Si2-C5-C6 46°; Si2-C5-C6-C7 72°; C5-C6-C7-Cl8 -176°; C6-C7-C9-C10 -124° | 1.17

Cc1ccc([C@H](Cl)CCC(F)(F)F)cc1

1: C4-C5-C6-Cl7 -119°; C5-C6-C8-C9 -175°; C6-C8-C9-C10 179°; C8-C9-C10-F11 -180° | 0.00
2: C4-C5-C6-Cl7 -119°; C5-C6-C8-C9 -60°; C6-C8-C9-C10 -179°; C8-C9-C10-F11 -179° | 0.02
3: C4-C5-C6-Cl7 -124°; C5-C6-C8-C9 -57°; C6-C8-C9-C10 -73°; C8-C9-C10-F11 -56° | 0.21
4: C4-C5-C6-Cl7 -151°; C5-C6-C8-C9 60°; C6-C8-C9-C10 -180°; C8-C9-C10-F11 -61° | 0.29
5: C4-C5-C6-Cl7 -126°; C5-C6-C8-C9 -178°; C6-C8-C9-C10 70°; C8-C9-C10-F11 54° | 0.44

Cc1ccc([C@H](Cl)CCC(F)F)cc1

1: C4-C5-C6-Cl7 -118°; C5-C6-C8-C9 -176°; C6-C8-C9-C10 179°; C8-C9-C10-F11 59° | 0.00
2: C4-C5-C6-Cl7 -124°; C5-C6-C8-C9 178°; C6-C8-C9-C10 53°; C8-C9-C10-F11 173° | 0.07
3: C4-C5-C6-Cl7 67°; C5-C6-C8-C9 -62°; C6-C8-C9-C10 -177°; C8-C9-C10-F11 -64° | 0.10
4: C4-C5-C6-Cl7 61°; C5-C6-C8-C9 -58°; C6-C8-C9-C10 -73°; C8-C9-C10-F11 65° | 0.17
5: C4-C5-C6-Cl7 -120°; C5-C6-C8-C9 -63°; C6-C8-C9-C10 81°; C8-C9-C10-F11 174° | 0.32